Geometry, computed (isolated molecules, Å, at the energy minimum):

28
C11H15NO
H 3.15 -0.20 -2.23
H -0.13 -1.60 -1.09
C 3.09 -1.27 -2.34
H -3.33 2.30 1.80
C 0.84 -1.09 -1.11
H -2.56 2.75 0.28
H 0.72 -0.15 -1.66
C -2.79 1.91 0.93
H -1.63 2.16 3.38
H 0.53 1.20 4.13
N -3.56 0.94 0.14
H 2.02 -2.92 -1.33
C -0.74 0.50 0.55
H 1.40 -1.12 -3.78
O 1.27 -0.82 0.22
H 4.03 -1.79 -2.27
H 2.27 -2.72 -3.81
H -3.86 0.18 0.73
H 1.87 -0.21 2.59
C 0.46 -0.04 0.99
C 1.88 -1.94 -1.77
H -4.40 1.38 -0.22
H -1.13 0.30 -0.43
C -1.04 1.55 2.70
C 0.17 1.01 3.13
C -1.50 1.30 1.42
C 2.04 -1.83 -3.26
C 0.92 0.22 2.28
SMILES: NCc1cccc(OCC2CC2)c1